## Geometry, computed (isolated molecules, Å, at the energy minimum)

25
C11H12OS
C -0.87 -1.00 -1.53
C -0.19 -2.95 -0.22
H 1.18 0.88 -1.52
C -1.79 -0.07 -1.27
C 2.42 2.58 1.07
C 1.45 1.21 -0.53
H 0.57 -1.27 1.56
H 1.12 -1.50 -0.97
S 1.62 1.38 2.01
O -0.32 -3.42 0.88
C 0.12 -1.49 -0.50
H -0.29 -3.58 -1.12
C 1.04 0.57 0.61
H -3.00 0.71 0.30
H -1.84 -1.16 1.34
H -1.51 1.58 0.04
H 2.66 3.00 -1.03
H 2.97 3.37 1.56
H -0.81 -1.44 -2.52
C 0.16 -0.64 0.77
C 2.24 2.36 -0.26
C -1.94 0.58 0.08
H -1.25 0.31 2.11
C -1.27 -0.25 1.17
H -2.46 0.25 -2.06
SMILES: O=C[C@H]1C=CCC[C@@H]1c1cccs1

20
C7H8N2O2S
O -0.31 -2.78 0.54
O -1.52 -0.95 -0.25
C 0.49 2.18 -0.45
H 1.63 3.33 -1.86
S -0.63 1.26 -1.38
H 0.46 -4.22 -0.64
H -2.35 -2.52 0.65
C 1.60 2.02 1.73
C -0.42 -3.59 -0.62
H -1.32 -4.21 -0.57
N 2.33 2.46 2.52
H 1.77 3.85 -0.18
C 0.71 1.53 0.73
C 1.08 3.46 -0.93
N 0.04 0.34 0.94
C -1.41 -1.98 0.75
C -0.70 0.10 -0.09
H -1.30 -1.52 1.73
H 0.31 4.21 -1.10
H -0.46 -2.98 -1.52
SMILES: COCOc1nc(C#N)c(C)s1

20
C6H11NO2
H -1.74 2.11 0.27
H -0.47 -0.10 2.85
H 0.01 -2.49 -2.74
C -0.47 0.29 0.15
C -1.01 1.60 -0.38
N 1.29 0.79 3.49
C 0.42 0.39 2.49
H -1.49 -1.91 -3.49
H -1.29 -0.24 0.65
H 2.21 1.05 3.18
H 1.47 1.13 0.82
H 0.78 0.00 -1.57
O -0.64 2.12 -1.41
H -0.02 -0.91 -3.56
H 1.33 0.18 4.29
C -0.60 -1.61 -2.95
C 0.57 0.63 1.18
O -1.02 -0.99 -1.75
C 0.07 -0.58 -0.96
H 0.60 -1.44 -0.55
SMILES: COC[C@H](C=O)/C=C/N

20
C6H11NO2
H 1.42 -1.13 0.28
C 2.20 -1.40 -2.18
N -2.57 1.54 1.23
H 2.61 -0.99 -3.09
H 1.70 -2.35 -2.40
H -0.59 -1.12 1.81
C -1.99 0.43 1.80
H 1.49 1.29 0.75
O 0.03 2.54 0.14
H -1.97 2.11 0.64
C -0.95 -0.25 1.28
H -1.02 0.39 -0.77
H 3.00 -1.59 -1.47
H 0.11 -1.85 -0.67
O 1.28 -0.46 -1.67
H -3.16 2.08 1.83
C 0.66 -0.92 -0.49
H -2.47 0.08 2.70
C 0.49 1.43 0.30
C -0.27 0.16 -0.00
SMILES: COC[C@H](C=O)/C=C\N

41
C13H21F3N4
N -1.61 -2.14 1.08
H 2.89 1.13 1.85
N -0.62 -3.03 0.87
C 1.92 0.79 1.48
C 1.37 1.94 0.63
H -2.54 0.82 0.65
H 3.44 -1.29 -0.77
F 1.71 -0.27 3.58
N -1.69 -2.67 -1.00
N -0.69 -3.34 -0.38
C -0.05 1.84 0.08
H -1.89 0.03 -2.19
H 1.44 2.85 1.22
H 0.16 0.31 -2.90
H -3.75 1.13 -0.57
C 1.72 -0.59 -1.78
C -3.36 -0.94 -0.30
C 0.69 0.52 -1.96
H -0.23 2.75 -0.50
H -4.11 -1.07 0.48
H 2.28 -0.68 -2.72
F 0.90 1.72 3.40
H 1.19 -1.54 -1.66
C -0.34 0.64 -0.83
C -1.77 0.75 -1.38
H 1.24 -1.15 0.75
H 1.19 1.48 -2.12
C -2.25 -1.92 -0.08
C -2.88 0.51 -0.34
H -0.76 1.86 0.91
C 1.11 0.58 2.74
H -3.82 -1.21 -1.25
H -1.89 1.74 -1.83
H 2.06 2.07 -0.20
H 3.32 0.45 -0.76
C 2.73 -0.47 -0.64
H -0.29 -0.27 -0.23
H -1.72 -1.71 1.98
C 2.16 -0.56 0.78
F -0.11 0.06 2.49
H 2.85 -1.13 1.40
SMILES: FC(F)(F)[C@H]1CCCC[C@H](CCCc2nnn[nH]2)CC1

41
C13H21F3N4
H 3.56 -0.18 0.16
H -3.40 0.30 1.43
H -2.75 -1.05 -0.56
H 1.19 -3.04 -0.36
F 3.25 -0.97 2.38
H 1.98 -0.53 -2.39
H 0.05 -2.47 0.84
H 0.30 -1.56 -2.04
H -1.45 0.42 3.18
H -0.19 0.67 -2.64
C -3.12 1.24 0.95
C 2.83 -0.75 -0.40
H -3.89 1.96 1.21
H 1.23 -0.28 0.95
C -0.10 0.92 -1.58
H 3.34 -1.65 -0.77
C 2.36 -1.79 1.81
H 1.64 2.10 -1.86
C 2.38 0.10 -1.60
H -0.64 1.86 -1.44
H -0.64 0.01 0.28
N -0.05 1.87 2.80
C 1.73 -1.18 0.57
N -1.20 1.19 2.59
C -2.31 -0.17 -1.04
N -1.10 2.72 1.08
C -0.79 -0.19 -0.78
H 1.47 1.53 -0.23
C -1.83 1.72 1.53
C 1.37 1.22 -1.27
C 0.69 -2.15 0.01
F 2.99 -2.94 1.54
F 1.43 -2.06 2.75
H -2.47 -0.30 -2.12
H 3.28 0.55 -2.01
C -3.08 1.06 -0.57
H -4.11 0.97 -0.92
H -2.68 1.97 -1.01
C -0.22 -1.58 -1.09
H -1.04 -2.29 -1.22
N -0.01 2.78 1.89
SMILES: FC(F)(F)[C@H]1CCCC[C@@H](CCCc2nnn[nH]2)CC1